Binding of pairs of molecules, computed (isolated molecules, best geometry found, against the relaxed molecules far apart, ±0.1 kcal/mol)

pair	binding energy (kcal/mol)	closest contact
C=C[SiH2]OC with C#C	3.4	O···H 2.15 Å
CCB(C)C with Cl	2.1	H···H 2.34 Å
C/N=C(/C)C=O with O=c1cc[nH]c(=O)[nH]1	10.6	O···H 1.87 Å